**Bond dissociation enthalpy by substituent (calculated, isolated molecules, 298.15 K, ±0.6 kcal/mol)**

substituent: molecule, product, bond dissociation enthalpy (kcal/mol)
isopropyl: CC(C)c1ccc(ON=O)cc1, CC(C)c1c[c]c(ON=O)cc1 + [H], 113.8
ethynyl: C#Cc1ccc(ON=O)cc1, C#Cc1c[c]c(ON=O)cc1 + [H], 114.1
aminomethyl: NCc1ccc(ON=O)cc1, NCc1c[c]c(ON=O)cc1 + [H], 114.1
trifluoromethyl: O=NOc1ccc(C(F)(F)F)cc1, O=NOc1[c]cc(C(F)(F)F)cc1 + [H], 114.4
acetyl: CC(=O)c1ccc(ON=O)cc1, CC(=O)c1c[c]c(ON=O)cc1 + [H], 113.8
cyano: N#Cc1ccc(ON=O)cc1, N#Cc1c[c]c(ON=O)cc1 + [H], 114.4
nitro: O=NOc1ccc([N+](=O)[O-])cc1, O=NOc1[c]cc([N+](=O)[O-])cc1 + [H], 114.4
H: O=NOc1ccccc1 (nitrosooxybenzene), O=NOc1[c]cccc1 + [H], 114.0

carbamoyl: NC(=O)CCCCCc1ccccc1, NC(=O)CC[CH]CCc1ccccc1 + [H], 99.4
nitro: O=[N+]([O-])CCCCCc1ccccc1, O=[N+]([O-])CC[CH]CCc1ccccc1 + [H], 98.4
ethyl: CCCCCCCc1ccccc1, CCCC[CH]CCc1ccccc1 + [H], 99.0
trifluoromethyl: FC(F)(F)CCCCCc1ccccc1, FC(F)(F)CC[CH]CCc1ccccc1 + [H], 99.3
bromo: BrCCCCCc1ccccc1, BrCC[CH]CCc1ccccc1 + [H], 99.5
aminomethyl: NCCCCCCc1ccccc1, NCCC[CH]CCc1ccccc1 + [H], 97.9
cyano: N#CCCCCCc1ccccc1, N#CCC[CH]CCc1ccccc1 + [H], 97.9
acetyl: CC(=O)CCCCCc1ccccc1, CC(=O)CC[CH]CCc1ccccc1 + [H], 96.7
dimethylamino: CN(C)CCCCCc1ccccc1, CN(C)CC[CH]CCc1ccccc1 + [H], 98.7
methylsulfonyl: CS(=O)(=O)CCCCCc1ccccc1, CS(=O)(=O)CC[CH]CCc1ccccc1 + [H], 97.2
isopropyl: CC(C)CCCCCc1ccccc1, CC(C)CC[CH]CCc1ccccc1 + [H], 98.1
formyl: O=CCCCCCc1ccccc1, O=CCC[CH]CCc1ccccc1 + [H], 99.4
mercapto: SCCCCCc1ccccc1, SCC[CH]CCc1ccccc1 + [H], 99.0
acetamido: CC(=O)NCCCCCc1ccccc1, CC(=O)NCC[CH]CCc1ccccc1 + [H], 95.7
phenyl: c1ccc(CCCCCc2ccccc2)cc1, [CH](CCc1ccccc1)CCc1ccccc1 + [H], 97.4
tert-butyl: CC(C)(C)CCCCCc1ccccc1, CC(C)(C)CC[CH]CCc1ccccc1 + [H], 99.0
benzyl: c1ccc(CCCCCCc2ccccc2)cc1, [CH](CCCc1ccccc1)CCc1ccccc1 + [H], 97.3
methoxy: COCCCCCc1ccccc1, COCC[CH]CCc1ccccc1 + [H], 99.4
hydroxymethyl: OCCCCCCc1ccccc1, OCCC[CH]CCc1ccccc1 + [H], 97.6
methylthio: CSCCCCCc1ccccc1, CSCC[CH]CCc1ccccc1 + [H], 97.4